Distorted molecules, computed positions (Å) and forces (kcal/mol/Å, ±0.2). Atoms in the order of the SMILES, hydrogens last

OB(O)/C=C(/O)CC1CCC1

Energy above the relaxed shape: 46.9 kcal/mol

atom x y z Fx Fy Fz
O1 0.237 -2.222 0.578 2.4 -20.3 -0.7
B2 0.398 -1.711 1.834 47.0 -65.2 1.8
O3 1.094 -2.497 2.765 -11.9 5.5 -12.1
C4 0.024 -0.340 2.164 6.1 69.6 79.1
C5 -0.613 0.509 1.392 -48.2 100.3 12.6
O6 -1.066 1.908 1.853 37.7 -77.4 -9.6
C7 -1.098 0.388 0.034 -42.9 -35.2 -32.8
C8 -0.331 1.199 -0.993 -16.8 76.4 67.5
C9 1.070 0.734 -1.194 38.0 -37.4 4.7
C10 0.622 -0.028 -2.525 -98.4 -55.1 195.8
C11 -0.662 0.865 -2.364 -21.6 -60.9 -89.2
H12 0.596 -3.122 0.468 -5.9 16.7 6.9
H13 1.253 -2.081 3.618 -4.2 -0.5 -8.4
H14 0.310 0.106 3.207 -12.6 -23.7 -40.9
H15 -0.685 1.981 2.738 -3.6 3.4 -3.3
H16 -1.106 -0.668 -0.273 11.8 5.1 3.6
H17 -2.202 0.586 -0.002 21.4 12.2 3.7
H18 -0.433 2.321 -0.680 3.7 -43.8 -15.0
H19 1.532 0.140 -0.357 -9.5 9.5 -20.3
H20 1.728 1.536 -1.417 14.3 18.5 -5.1
H21 0.383 -1.157 -2.073 11.3 61.2 -37.3
H22 1.230 -0.098 -3.270 76.9 -0.7 -109.9
H23 -0.585 1.599 -3.134 -3.4 26.9 -1.6
H24 -1.584 0.280 -2.597 8.4 14.8 10.8

Bond to hydrogen, length, relaxed length, force on H away from its neighbour:
O1–H12 0.975 0.960 -18.4
O3–H13 0.962 0.956 -8.4
C4–H14 1.170 1.090 -48.6
O6–H15 0.966 0.961 -4.2
C7–H16 1.100 1.087 -6.0
C7–H17 1.122 1.093 -19.0
C8–H18 1.169 1.089 -46.4
C9–H19 1.126 1.088 -24.0
C9–H20 1.061 1.089 23.9
C10–H21 1.239 1.088 -71.5
C10–H22 0.964 1.087 133.5
C11–H23 1.067 1.089 19.4
C11–H24 1.117 1.090 -16.9

CP(C)/C=C\[C@H](O)c1ccc(N)cc1

Energy above the relaxed shape: 3.6 kcal/mol

atom x y z Fx Fy Fz
C1 -2.379 2.094 -3.003 0.0 0.1 0.1
P2 -1.603 0.866 -1.879 -0.2 0.4 0.3
C3 0.096 0.862 -2.587 0.1 -0.3 -0.2
C4 -1.294 1.948 -0.452 -0.5 -2.2 -1.1
C5 -1.242 1.530 0.817 -18.6 -55.2 -62.2
C6 -1.445 0.115 1.278 -0.5 -0.4 -1.9
O7 -2.035 0.210 2.573 0.1 0.8 -0.3
C8 -0.138 -0.643 1.307 0.3 -0.3 0.3
C9 0.144 -1.605 0.341 -0.2 0.1 0.1
C10 1.359 -2.279 0.334 -0.3 0.1 0.0
C11 2.323 -2.004 1.303 0.3 -0.3 -0.2
N12 3.521 -2.722 1.341 -0.2 -0.2 -0.1
C13 2.040 -1.046 2.281 -0.2 0.1 -0.3
C14 0.827 -0.375 2.279 -0.4 0.2 -0.3
H15 -3.382 2.328 -2.651 0.1 0.0 0.0
H16 -1.797 3.015 -3.060 0.1 0.0 0.0
H17 -2.461 1.667 -4.002 -0.1 -0.1 -0.1
H18 0.075 0.388 -3.568 0.0 0.0 0.1
H19 0.493 1.872 -2.687 0.2 0.2 0.0
H20 0.752 0.284 -1.937 -0.1 0.0 0.0
H21 -1.092 2.997 -0.655 0.0 0.5 0.2
H22 -1.023 2.172 1.549 19.4 57.4 64.9
H23 -2.120 -0.392 0.583 -0.1 -0.6 0.1
H24 -2.077 -0.677 2.936 0.0 -0.5 0.2
H25 -0.595 -1.825 -0.419 0.1 0.0 -0.1
H26 1.557 -3.030 -0.420 0.1 -0.1 0.0
H27 4.279 -2.238 1.792 0.2 0.1 0.1
H28 3.806 -3.096 0.451 0.0 0.1 0.1
H29 2.776 -0.832 3.045 0.3 0.1 0.4
H30 0.620 0.363 3.043 0.0 0.0 0.1

Bond to hydrogen, length, relaxed length, force on H away from its neighbour:
C1–H15 1.088 1.088 -0.1
C1–H16 1.091 1.091 0.1
C1–H17 1.090 1.090 0.1
C3–H18 1.090 1.090 -0.1
C3–H19 1.090 1.090 0.3
C3–H20 1.089 1.089 -0.1
C4–H21 1.087 1.087 0.4
C5–H22 0.998 1.085 88.8
C6–H23 1.093 1.093 0.3
O7–H24 0.959 0.959 0.5
C9–H25 1.083 1.083 0.0
C10–H26 1.082 1.082 0.1
N12–H27 1.006 1.006 0.2
N12–H28 1.007 1.007 -0.1
C13–H29 1.082 1.082 0.5
C14–H30 1.082 1.082 0.1

CS[C@H]1N[C@H]1c1cccs1

Energy above the relaxed shape: 12.4 kcal/mol

atom x y z Fx Fy Fz
C1 -1.273 -0.288 -2.262 0.1 -0.2 0.1
S2 -1.736 -1.250 -0.809 0.7 0.1 0.4
C3 -1.955 0.097 0.322 -5.0 -0.8 -1.1
N4 -1.620 -0.205 1.709 5.0 -3.5 -0.9
C5 -0.804 0.780 0.995 -56.3 35.3 7.8
C6 0.538 0.538 0.719 111.8 -131.3 14.6
C7 1.235 -0.769 0.977 -26.3 66.7 -16.8
C8 2.596 -0.755 0.562 -21.5 0.5 6.1
C9 2.967 0.441 0.019 -5.7 5.8 -0.5
S10 1.668 1.557 0.010 9.8 21.7 -10.4
H11 -1.115 -0.998 -3.070 0.1 0.2 0.1
H12 -0.350 0.258 -2.077 -0.3 -0.2 0.0
H13 -2.067 0.398 -2.548 -0.1 0.2 0.1
H14 -2.830 0.712 0.138 -0.1 -0.1 -0.1
H15 -2.267 0.252 2.339 0.7 1.1 -0.2
H16 -0.977 1.826 1.227 -9.6 1.2 0.7
H17 0.732 -1.608 1.429 -2.2 2.0 0.1
H18 3.266 -1.592 0.664 -0.1 -0.9 0.4
H19 3.929 0.728 -0.368 -0.8 2.2 -0.5

Bond to hydrogen, length, relaxed length, force on H away from its neighbour:
C1–H11 1.087 1.087 -0.2
C1–H12 1.088 1.088 -0.4
C1–H13 1.088 1.088 0.2
C3–H14 1.085 1.085 0.0
N4–H15 1.012 1.012 -0.1
C5–H16 1.085 1.085 2.8
C7–H17 1.078 1.078 -0.5
C8–H18 1.077 1.077 0.7
C9–H19 1.076 1.076 0.1

O=C(O)C(=O)CC(=O)[N+](=O)[O-]

Energy above the relaxed shape: 46.0 kcal/mol

atom x y z Fx Fy Fz
O1 0.588 -0.444 -1.693 -1.7 1.6 -0.2
C2 0.007 0.581 -1.458 0.6 -1.0 -2.5
O3 -0.599 1.331 -2.361 0.1 0.3 0.9
C4 -0.066 1.142 -0.036 -5.0 21.7 0.4
O5 -0.612 2.199 0.159 0.4 -1.2 -2.3
C6 0.662 0.358 1.028 -19.4 94.1 6.0
C7 0.508 -0.982 0.818 200.3 -275.9 28.2
O8 1.570 -1.888 1.032 -138.1 126.1 -26.4
N9 -0.720 -1.716 0.516 -14.2 21.6 -1.7
O10 -0.818 -2.912 0.415 11.2 10.7 2.7
O11 -1.617 -0.886 0.397 -32.5 4.2 -6.0
H12 -0.980 2.091 -1.891 -0.1 0.3 -0.2
H13 1.703 0.680 1.054 -0.1 -10.1 -0.7
H14 0.198 0.599 1.985 -1.2 7.8 1.7

Bond to hydrogen, length, relaxed length, force on H away from its neighbour:
O3–H12 0.971 0.971 0.2
C6–H13 1.090 1.090 -3.1
C6–H14 1.091 1.091 3.7

NCC(=O)NCc1ccccc1

Energy above the relaxed shape: 8.0 kcal/mol

atom x y z Fx Fy Fz
N1 -2.583 2.308 0.046 40.6 -6.2 9.2
C2 -1.261 3.021 0.175 -32.2 -11.2 -51.1
C3 -0.132 2.125 0.568 18.0 -20.0 10.7
O4 1.034 2.477 0.459 0.8 7.7 -3.5
N5 -0.472 0.921 1.079 -38.3 4.0 1.5
C6 0.496 -0.061 1.516 -28.3 -33.1 -29.7
C7 0.745 -1.100 0.386 -5.6 20.4 47.2
C8 0.308 -2.403 0.530 -5.8 -4.0 -0.7
C9 0.545 -3.316 -0.496 -11.0 -14.6 -3.7
C10 1.203 -2.922 -1.637 22.6 54.6 14.1
C11 1.719 -1.577 -1.730 -38.9 -55.4 25.4
C12 1.453 -0.688 -0.724 11.5 24.0 -8.8
H13 -3.333 2.937 0.195 -14.0 12.0 -0.1
H14 -2.677 1.877 -0.861 -0.7 2.8 -1.7
H15 -1.374 3.768 0.917 0.1 17.7 16.4
H16 -0.976 3.516 -0.794 -2.0 -8.0 23.3
H17 -1.487 0.720 1.087 24.6 3.4 -0.1
H18 1.382 0.461 1.743 25.2 11.8 7.9
H19 0.107 -0.588 2.391 2.6 4.8 -0.7
H20 -0.259 -2.718 1.405 5.4 3.9 -2.6
H21 0.170 -4.341 -0.434 3.2 8.4 2.7
H22 1.407 -3.595 -2.414 3.3 -19.3 -20.8
H23 2.266 -1.288 -2.555 23.5 11.6 -38.2
H24 1.799 0.358 -0.797 -4.6 -15.5 3.4

Bond to hydrogen, length, relaxed length, force on H away from its neighbour:
N1–H13 0.990 1.009 18.2
N1–H14 1.009 1.011 0.4
C2–H15 1.059 1.090 24.0
C2–H16 1.125 1.091 -24.1
N5–H17 1.035 1.008 -24.8
C6–H18 1.053 1.088 28.8
C6–H19 1.093 1.089 -3.8
C8–H20 1.089 1.082 -6.0
C9–H21 1.093 1.081 -8.8
C10–H22 1.048 1.081 28.5
C11–H23 1.031 1.081 46.3
C12–H24 1.104 1.082 -16.3

CP(C)(=O)[C@H]1C[C@H](Br)CO1

Energy above the relaxed shape: 200.9 kcal/mol

atom x y z Fx Fy Fz
C1 -2.435 1.351 -0.049 42.7 -60.0 -125.6
P2 -0.596 1.183 -0.461 53.2 -16.8 -36.9
C3 0.124 2.681 0.360 291.8 -636.3 353.5
O4 -0.074 0.908 -1.915 -43.2 25.1 73.7
C5 0.083 -0.307 0.590 -118.1 -7.6 -162.9
C6 -0.367 -1.543 -0.316 206.4 44.6 177.8
C7 1.044 -2.441 -0.049 -16.8 27.2 -36.2
Br8 1.062 -3.247 1.746 1.6 5.9 -21.5
C9 2.065 -1.246 -0.225 -59.8 -84.2 87.9
O10 1.355 -0.364 0.561 131.6 94.2 36.6
H11 -2.729 2.149 -0.836 -2.9 -12.1 56.9
H12 -2.731 0.363 -0.768 2.9 48.4 61.3
H13 -2.433 1.253 1.040 -25.4 12.4 -10.9
H14 -0.035 2.434 1.524 -9.1 29.1 -57.4
H15 1.270 2.514 0.375 -42.0 15.2 -16.6
H16 -0.157 3.306 0.018 -247.4 581.1 -289.9
H17 -0.394 -0.257 1.469 -26.4 -6.6 87.3
H18 -0.288 -1.458 -1.232 3.3 40.5 -204.7
H19 -1.049 -2.081 -0.014 -167.2 -113.3 68.8
H20 1.207 -3.151 -0.869 -7.6 -10.2 16.5
H21 2.911 -1.410 0.402 26.9 -6.3 -10.1
H22 2.216 -1.149 -1.242 5.7 29.9 -47.5

Bond to hydrogen, length, relaxed length, force on H away from its neighbour:
C1–H11 1.159 1.089 -46.2
C1–H12 1.257 1.088 -73.8
C1–H13 1.093 1.090 -12.0
C3–H14 1.200 1.090 -60.4
C3–H15 1.158 1.088 -44.0
C3–H16 0.766 1.089 694.4
C5–H17 1.001 1.093 88.9
C6–H18 0.923 1.092 207.1
C6–H19 0.920 1.086 212.9
C7–H20 1.097 1.084 -6.9
C9–H21 1.066 1.086 16.4
C9–H22 1.033 1.095 50.4